# Conformers of C=C(/C=C/c1ccc(OC)cc1)C1CCC1 (calculated, isolated molecules, atoms numbered as in the SMILES, hydrogens last, machine-learned potential, ±0.004 eV)

conformer,shape,energy above the lowest (eV)
1,C1-C2-C3-C4 -177°; C3-C4-C5-C6 -4°; C7-C8-O9-C10 -180°; C1-C2-C13-C14 -112°,0.000
2,C1-C2-C3-C4 175°; C3-C4-C5-C6 166°; C7-C8-O9-C10 -1°; C1-C2-C13-C14 114°,0.004
3,C1-C2-C3-C4 177°; C3-C4-C5-C6 176°; C7-C8-O9-C10 -180°; C1-C2-C13-C14 6°,0.008
4,C1-C2-C3-C4 179°; C3-C4-C5-C6 170°; C7-C8-O9-C10 -178°; C1-C2-C13-C14 -124°,0.134